## Bond strengths of CC(=O)OC(C)[Si](C)(C)C, calculated (isolated molecules, 298.15 K, from a machine-learned potential, ±0.02 eV)

bond: radicals formed | bond dissociation enthalpy (eV)
- C-H: [CH2][Si](C)(C)C(C)OC(C)=O + hydrogen atom, [H] | 4.392
- C-H: [CH2]C(OC(C)=O)[Si](C)(C)C + hydrogen atom, [H] | 4.339
- C-H: [CH2]C(=O)OC(C)[Si](C)(C)C + hydrogen atom, [H] | 4.271
- C-C: methyl radical, [CH3] + CC(O[C]=O)[Si](C)(C)C | 4.046
- C-Si: CC(=O)OC(C)[Si](C)C + methyl radical, [CH3] | 4.034
- C-H: C[C](OC(C)=O)[Si](C)(C)C + hydrogen atom, [H] | 4.018
- C-O: acetyl radical, C[C]=O + CC([O])[Si](C)(C)C | 3.897
- C-Si: C[CH]OC(C)=O + C[Si](C)C | 3.680
- C-O: CC([O])=O + C[CH][Si](C)(C)C | 3.652
- C-C: CC(=O)O[CH][Si](C)(C)C + methyl radical, [CH3] | 3.635